Distorted molecules: calculated positions (bohr) and forces (hartree/bohr, ±0.00018); atoms in the order of the SMILES, hydrogens last

COC(=O)COC(=O)/C=C\c1ccccc1

Energy above the relaxed shape: 0.0230 hartree

Positions:
C1 4.115 -7.444 2.053
O2 4.511 -5.573 0.111
C3 2.423 -3.955 -0.076
O4 0.611 -3.978 1.178
C5 3.089 -2.050 -2.115
O6 0.885 -0.450 -2.544
C7 -1.008 -1.497 -3.666
O8 -0.949 -3.643 -4.563
C9 -3.165 0.210 -3.973
C10 -3.882 2.128 -2.669
C11 -2.611 3.325 -0.387
C12 -2.635 5.981 -0.126
C13 -1.588 7.125 1.887
C14 -0.679 5.604 3.929
C15 -0.777 2.994 3.709
C16 -1.810 1.849 1.616
H17 3.895 -6.582 3.854
H18 5.778 -8.628 2.018
H19 2.461 -8.622 1.565
H20 4.642 -0.821 -1.565
H21 3.544 -3.067 -3.893
H22 -4.403 -0.446 -5.595
H23 -5.498 3.247 -3.374
H24 -3.393 7.146 -1.690
H25 -1.563 9.185 2.060
H26 0.162 6.460 5.553
H27 -0.052 1.814 5.232
H28 -1.905 -0.161 1.519

Forces:
C1 -0.0019 -0.0151 -0.0239
O2 -0.0355 0.0119 0.0097
C3 0.0763 -0.0045 -0.0306
O4 -0.0357 -0.0069 0.0263
C5 -0.0239 -0.0012 -0.0203
O6 0.0551 0.0122 0.0262
C7 -0.0182 -0.0415 -0.0310
O8 -0.0030 0.0229 0.0119
C9 -0.0162 -0.0648 -0.0620
C10 -0.0070 0.0804 0.0452
C11 -0.0279 -0.0058 -0.0146
C12 -0.0118 -0.0116 -0.0478
C13 0.0153 0.0076 0.0528
C14 -0.0034 0.0078 -0.0273
C15 0.0066 0.0038 0.0219
C16 0.0028 0.0046 -0.0101
H17 -0.0038 0.0072 0.0138
H18 0.0034 -0.0002 0.0007
H19 0.0066 0.0080 0.0051
H20 -0.0043 -0.0008 0.0018
H21 -0.0014 0.0063 0.0131
H22 0.0172 0.0097 0.0217
H23 0.0071 -0.0101 0.0055
H24 0.0043 -0.0096 0.0104
H25 0.0007 -0.0089 -0.0015
H26 0.0020 0.0043 0.0069
H27 -0.0028 0.0036 -0.0025
H28 -0.0007 -0.0094 -0.0011

N#Cc1ccc([C@H]2COC(=O)[C@H]2C2CC2)cc1

Energy above the relaxed shape: 0.0853 hartree

Positions:
N1 1.908 11.036 0.630
C2 1.297 8.729 0.893
C3 0.468 6.224 0.947
C4 -1.345 5.168 -0.681
C5 -2.286 2.669 -0.610
C6 -1.011 1.127 1.306
C7 -1.839 -1.488 1.376
C8 -4.693 -2.059 0.832
O9 -4.877 -2.415 -1.744
C10 -2.516 -3.057 -2.801
O11 -2.280 -3.569 -4.994
C12 -0.529 -3.105 -0.519
C13 1.947 -2.617 -1.607
C14 3.613 -4.567 -2.506
C15 4.086 -3.527 0.153
C16 0.751 2.046 3.027
C17 1.603 4.528 2.637
H18 -2.397 6.514 -2.092
H19 -3.683 2.085 -1.787
H20 -1.292 -2.422 3.183
H21 -5.927 -0.605 1.400
H22 -5.333 -3.843 1.903
H23 -0.545 -5.208 0.017
H24 2.083 -0.628 -2.404
H25 4.925 -4.016 -3.951
H26 2.934 -6.418 -2.679
H27 3.880 -4.729 1.693
H28 5.800 -2.227 0.360
H29 1.765 0.827 4.299
H30 3.227 5.156 3.906

Forces:
N1 -0.0411 -0.1610 0.0212
C2 0.0420 0.1815 -0.0303
C3 0.0022 -0.0518 0.0059
C4 -0.0566 0.0299 -0.0441
C5 0.1028 0.0428 0.0815
C6 -0.0432 0.0199 -0.0247
C7 -0.0002 -0.0475 0.0458
C8 0.0231 -0.0348 0.0333
O9 0.0133 -0.0082 -0.0409
C10 -0.0130 -0.0094 0.0154
O11 0.0000 0.0083 0.0199
C12 -0.0458 -0.0570 -0.0646
C13 0.0126 0.0622 0.0348
C14 0.0228 0.0025 0.0020
C15 0.0466 0.0480 -0.0478
C16 0.0055 0.0216 -0.0395
C17 0.0264 0.0062 0.0419
H18 0.0262 -0.0243 0.0281
H19 -0.0361 -0.0199 -0.0312
H20 -0.0086 0.0154 -0.0030
H21 -0.0125 0.0219 0.0054
H22 0.0125 0.0226 -0.0161
H23 -0.0047 0.0273 0.0000
H24 0.0057 -0.0286 0.0101
H25 0.0031 -0.0003 -0.0031
H26 -0.0090 -0.0230 -0.0015
H27 -0.0164 -0.0169 0.0232
H28 -0.0279 -0.0215 -0.0052
H29 -0.0040 -0.0030 0.0037
H30 -0.0260 -0.0030 -0.0204

C=C(C)[C@](O)(COC(F)(F)F)OC

Energy above the relaxed shape: 0.0594 hartree

Positions:
C1 3.001 1.071 -3.939
C2 1.455 -0.560 -2.545
C3 1.105 -3.409 -2.782
C4 -0.098 0.657 -0.323
O5 0.134 3.369 -0.277
C6 0.759 -0.293 2.305
O7 -0.546 1.161 4.013
C8 -0.169 0.308 6.567
F9 -1.149 -1.916 6.939
F10 2.371 0.153 7.265
F11 -1.262 1.945 7.984
O12 -2.619 -0.029 -0.473
C13 -3.730 0.961 -2.740
H14 3.395 2.983 -3.519
H15 4.227 0.170 -5.249
H16 1.703 -4.414 -1.344
H17 2.123 -3.832 -4.532
H18 -0.887 -3.650 -3.280
H19 -0.514 4.010 1.164
H20 2.792 -0.176 2.401
H21 0.191 -2.340 2.527
H22 -2.812 0.185 -4.442
H23 -5.960 0.458 -2.754
H24 -3.918 3.089 -2.803

Forces:
C1 -0.0267 -0.0688 0.0329
C2 0.0202 0.0618 0.0175
C3 -0.0272 0.0826 -0.1079
C4 0.0153 0.0109 0.0095
O5 0.0375 -0.0437 -0.0787
C6 -0.0033 -0.0463 -0.0419
O7 0.0107 -0.0039 0.0782
C8 0.0290 0.0180 -0.0438
F9 -0.0032 -0.0147 -0.0002
F10 -0.0371 0.0041 -0.0175
F11 -0.0079 0.0158 0.0165
O12 -0.0210 0.0091 -0.0214
C13 -0.0686 0.0054 -0.0005
H14 -0.0091 0.0157 0.0062
H15 0.0069 -0.0041 -0.0159
H16 0.0265 -0.0494 0.0737
H17 0.0024 -0.0105 0.0059
H18 0.0016 -0.0094 0.0101
H19 -0.0289 0.0185 0.0628
H20 0.0070 0.0067 0.0067
H21 0.0063 0.0196 -0.0049
H22 -0.0048 0.0066 0.0072
H23 0.0559 -0.0012 0.0028
H24 0.0183 -0.0228 0.0027